Conformers of C=C[C@H](OC/C=C/O)B(O)O (computed, isolated molecules, atoms numbered as in the SMILES, hydrogens last, ±0.4 kJ/mol):

conformer,shape,relative energy (kJ/mol)
1,C1-C2-C3-O4 9°; C2-C3-O4-C5 80°; C3-O4-C5-C6 73°; O4-C5-C6-C7 -117°; C6-C7-O8-H20 -1°; hydrogen bond O10-H···O4 2.11 Å,0.00
2,C1-C2-C3-O4 -129°; C2-C3-O4-C5 66°; C3-O4-C5-C6 68°; O4-C5-C6-C7 -115°; C6-C7-O8-H20 0°; hydrogen bond O11-H···O4 2.08 Å,1.64
3,C1-C2-C3-O4 -135°; C2-C3-O4-C5 67°; C3-O4-C5-C6 68°; O4-C5-C6-C7 -116°; C6-C7-O8-H20 0°; hydrogen bond O10-H···O4 2.12 Å,5.02